## Vibrations, calculated (gas phase, harmonic)

### O=C1N[C@H]([N+](=O)[O-])[C@H]1S, C3H4N2O3S

Frequencies (harmonic, cm-1): 18, 61, 129, 178, 228, 230, 329, 421, 440, 519, 628, 686, 716, 770, 817, 919, 956, 1003, 1037, 1088, 1147, 1164, 1264, 1283, 1352, 1377, 1399, 1626, 1893, 2695, 3117, 3156, 3629
Zero-point energy: 51.9 kcal/mol
Entropy at 298.15 K (vibrations below 60 cm^-1 counted as 60): 394.1 J/(mol K)
Rotational constants (GHz): 2.019, 1.123, 0.794

### O=C1N[C@H]([N+](=O)[O-])[C@@H]1[SiH3], C3H6N2O3Si

Frequencies (harmonic, cm-1): 47, 66, 129, 139, 179, 259, 346, 396, 441, 510, 559, 592, 618, 681, 732, 800, 838, 911, 933, 953, 958, 967, 1041, 1076, 1140, 1164, 1205, 1302, 1356, 1376, 1405, 1618, 1878, 2272, 2285, 2289, 3097, 3131, 3624
Zero-point energy: 61.9 kcal/mol
Entropy at 298.15 K (vibrations below 60 cm^-1 counted as 60): 400.5 J/(mol K)
Rotational constants (GHz): 1.875, 1.330, 0.915

### O=C1N[C@H]([SiH3])[C@@H]1CCl, C4H8ClNOSi

Frequencies (harmonic, cm-1): 60, 81, 130, 190, 196, 241, 255, 330, 437, 526, 535, 652, 658, 738, 770, 791, 881, 934, 946, 956, 968, 987, 1010, 1133, 1154, 1188, 1216, 1264, 1295, 1305, 1372, 1378, 1494, 1847, 2242, 2267, 2281, 3034, 3096, 3110, 3161, 3619
Zero-point energy: 72.5 kcal/mol
Entropy at 298.15 K (vibrations below 60 cm^-1 counted as 60): 400.2 J/(mol K)
Rotational constants (GHz): 1.753, 1.155, 0.753